Computed conformers (gas phase, atoms numbered as in the SMILES, hydrogens last, ±0.004 eV)

**C=C/C=C(\COC)C(=O)c1ccc(Cl)cc1**

conformer: shape | relative energy (eV)
- 1: C1-C2-C3-C4 180°; C3-C4-C5-O6 -59°; C4-C5-O6-C7 -68°; C3-C4-C8-O9 148°; C4-C8-C10-C11 -33° | 0.000
- 2: C1-C2-C3-C4 -178°; C3-C4-C5-O6 -65°; C4-C5-O6-C7 -69°; C3-C4-C8-O9 -150°; C4-C8-C10-C11 33° | 0.014
- 3: C1-C2-C3-C4 -177°; C3-C4-C5-O6 -76°; C4-C5-O6-C7 -176°; C3-C4-C8-O9 -149°; C4-C8-C10-C11 -149° | 0.018
- 4: C1-C2-C3-C4 179°; C3-C4-C5-O6 71°; C4-C5-O6-C7 177°; C3-C4-C8-O9 31°; C4-C8-C10-C11 -156° | 0.033

**OCSCCc1ccccc1**

- 1: H12-O1-C2-S3 53°; O1-C2-S3-C4 64°; C2-S3-C4-C5 93°; S3-C4-C5-C6 -63°; C4-C5-C6-C7 -78° | 0.000
- 2: H12-O1-C2-S3 -53°; O1-C2-S3-C4 -62°; C2-S3-C4-C5 -71°; S3-C4-C5-C6 -178°; C4-C5-C6-C7 93° | 0.024
- 3: H12-O1-C2-S3 -54°; O1-C2-S3-C4 -71°; C2-S3-C4-C5 81°; S3-C4-C5-C6 179°; C4-C5-C6-C7 88° | 0.037
- 4: H12-O1-C2-S3 -54°; O1-C2-S3-C4 -66°; C2-S3-C4-C5 178°; S3-C4-C5-C6 -180°; C4-C5-C6-C7 -90° | 0.049
- 5: H12-O1-C2-S3 44°; O1-C2-S3-C4 76°; C2-S3-C4-C5 -65°; S3-C4-C5-C6 -56°; C4-C5-C6-C7 -56° | 0.052

**C#Cc1sncc1C(=O)OC**

- 1: C6-C7-C8-O9 0°; C7-C8-O10-C11 -180° | 0.000
- 2: C6-C7-C8-O9 -180°; C7-C8-O10-C11 180° | 0.006

**C=C[C@H](N/C=C/CF)c1ccc(Cl)cc1**

- 1: C1-C2-C3-N4 5°; C2-C3-N4-C5 82°; C3-N4-C5-C6 -16°; C5-C6-C7-F8 109°; C2-C3-C9-C10 -135° | 0.000
- 2: C1-C2-C3-N4 124°; C2-C3-N4-C5 169°; C3-N4-C5-C6 -6°; C5-C6-C7-F8 107°; C2-C3-C9-C10 91° | 0.006
- 3: C1-C2-C3-N4 -119°; C2-C3-N4-C5 175°; C3-N4-C5-C6 -149°; C5-C6-C7-F8 -113°; C2-C3-C9-C10 78° | 0.040
- 4: C1-C2-C3-N4 -132°; C2-C3-N4-C5 80°; C3-N4-C5-C6 -15°; C5-C6-C7-F8 -110°; C2-C3-C9-C10 69° | 0.040
- 5: C1-C2-C3-N4 -10°; C2-C3-N4-C5 171°; C3-N4-C5-C6 -10°; C5-C6-C7-F8 109°; C2-C3-C9-C10 -104° | 0.047

**C=C[C@H](N/C=C\CF)c1ccc(Cl)cc1**

- 1: C1-C2-C3-N4 122°; C2-C3-N4-C5 169°; C3-N4-C5-C6 158°; C5-C6-C7-F8 -56°; C2-C3-C9-C10 100° | 0.000
- 2: C1-C2-C3-N4 -124°; C2-C3-N4-C5 62°; C3-N4-C5-C6 160°; C5-C6-C7-F8 -55°; C2-C3-C9-C10 -103° | 0.033
- 3: C1-C2-C3-N4 2°; C2-C3-N4-C5 -75°; C3-N4-C5-C6 160°; C5-C6-C7-F8 -57°; C2-C3-C9-C10 20° | 0.044
- 4: C1-C2-C3-N4 -119°; C2-C3-N4-C5 179°; C3-N4-C5-C6 -147°; C5-C6-C7-F8 -66°; C2-C3-C9-C10 -101° | 0.052
- 5: C1-C2-C3-N4 -7°; C2-C3-N4-C5 169°; C3-N4-C5-C6 156°; C5-C6-C7-F8 -53°; C2-C3-C9-C10 61° | 0.054

**CC[C@H](CN)C[N+](=O)[O-]**

- 1: C1-C2-C3-C4 -174°; C2-C3-C4-N5 -178°; C3-C4-N5-H18 -155°; C2-C3-C6-N7 63°; C3-C6-N7-O8 85° | 0.000
- 2: C1-C2-C3-C4 -176°; C2-C3-C4-N5 -67°; C3-C4-N5-H18 -88°; C2-C3-C6-N7 178°; C3-C6-N7-O8 -99° | 0.024
- 3: C1-C2-C3-C4 -59°; C2-C3-C4-N5 -60°; C3-C4-N5-H18 74°; C2-C3-C6-N7 -60°; C3-C6-N7-O8 -63° | 0.048
- 4: C1-C2-C3-C4 -170°; C2-C3-C4-N5 -60°; C3-C4-N5-H18 82°; C2-C3-C6-N7 -174°; C3-C6-N7-O8 57° | 0.058
- 5: C1-C2-C3-C4 59°; C2-C3-C4-N5 56°; C3-C4-N5-H18 -176°; C2-C3-C6-N7 -57°; C3-C6-N7-O8 -67° | 0.094